**Conformers, calculated (gas phase, atoms numbered as in the SMILES, hydrogens last, ±0.004 eV)**

Cc1c[nH]cc1CN

{"conformer": "1", "shape": "C5-C6-C7-N8 -114°; C6-C7-N8-H17 177°", "delta_e_ev": 0.000}
{"conformer": "2", "shape": "C5-C6-C7-N8 -105°; C6-C7-N8-H17 -63°", "delta_e_ev": 0.005}
{"conformer": "3", "shape": "C5-C6-C7-N8 -92°; C6-C7-N8-H17 -50°", "delta_e_ev": 0.050}

O=CC1=CC(=O)C=CC1=O

{"conformer": "1", "shape": "O1-C2-C3-C4 0°", "delta_e_ev": 0.000}
{"conformer": "2", "shape": "O1-C2-C3-C4 -178°", "delta_e_ev": 0.156}

C=C[C@H](Oc1ccccc1)[S@@](C)=O

{"conformer": "1", "shape": "C1-C2-C3-O4 1°; C2-C3-O4-C5 133°; C3-O4-C5-C6 -136°; C2-C3-S11-C12 79°", "delta_e_ev": 0.000}
{"conformer": "2", "shape": "C1-C2-C3-O4 -3°; C2-C3-O4-C5 95°; C3-O4-C5-C6 160°; C2-C3-S11-C12 -169°", "delta_e_ev": 0.018}
{"conformer": "3", "shape": "C1-C2-C3-O4 1°; C2-C3-O4-C5 95°; C3-O4-C5-C6 159°; C2-C3-S11-C12 76°", "delta_e_ev": 0.049}
{"conformer": "4", "shape": "C1-C2-C3-O4 -157°; C2-C3-O4-C5 81°; C3-O4-C5-C6 -7°; C2-C3-S11-C12 -176°", "delta_e_ev": 0.056}
{"conformer": "5", "shape": "C1-C2-C3-O4 -160°; C2-C3-O4-C5 87°; C3-O4-C5-C6 166°; C2-C3-S11-C12 69°", "delta_e_ev": 0.096}

CC(C)(Sc1onnc1Cl)c1cnc([C@H](N)NN)cn1

{"conformer": "1", "shape": "C1-C2-S4-C5 75°; C2-S4-C5-O6 -74°; C1-C2-C11-C12 -22°; N13-C14-C15-N16 154°; C14-C15-N16-H29 171°", "delta_e_ev": 0.000}
{"conformer": "2", "shape": "C1-C2-S4-C5 -174°; C2-S4-C5-O6 -84°; C1-C2-C11-C12 25°; N13-C14-C15-N16 51°; C14-C15-N16-H29 78°; hydrogen bond N18-H···N16 2.29 Å", "delta_e_ev": 0.002}
{"conformer": "3", "shape": "C1-C2-S4-C5 175°; C2-S4-C5-O6 -82°; C1-C2-C11-C12 -52°; N13-C14-C15-N16 155°; C14-C15-N16-H29 172°", "delta_e_ev": 0.026}
{"conformer": "4", "shape": "C1-C2-S4-C5 69°; C2-S4-C5-O6 -80°; C1-C2-C11-C12 146°; N13-C14-C15-N16 167°; C14-C15-N16-H29 178°", "delta_e_ev": 0.058}
{"conformer": "5", "shape": "C1-C2-S4-C5 63°; C2-S4-C5-O6 -83°; C1-C2-C11-C12 57°; N13-C14-C15-N16 160°; C14-C15-N16-H29 -73°", "delta_e_ev": 0.083}